Enthalpies of homolysis, computed (isolated molecules, 298.15 K, machine-learned potential, ±2 kJ/mol)

O=Cc1nc(O)co1

| bond | radicals formed | enthalpy of homolysis (kJ/mol) |
| --- | --- | --- |
| O-H | [O]c1coc(C=O)n1 + [H] (hydrogen atom) | 359.6 |
| C-H | O=[C]c1nc(O)co1 + [H] (hydrogen atom) | 389.2 |
| C-C | [CH]=O (formyl radical) + Oc1co[c]n1 | 429.8 |
| C-O | O=Cc1n[c]co1 + [OH] (hydroxyl radical) | 494.2 |
| C-H | O=Cc1nc(O)[c]o1 + [H] (hydrogen atom) | 515.5 |

O=Cc1ncco1

| bond | radicals formed | enthalpy of homolysis (kJ/mol) |
| --- | --- | --- |
| C-H | O=[C]c1ncco1 + [H] (hydrogen atom) | 390.0 |
| C-C | [CH]=O (formyl radical) + [c]1ncco1 | 429.4 |
| C-H | O=Cc1n[c]co1 + [H] (hydrogen atom) | 499.6 |
| C-H | O=Cc1nc[c]o1 + [H] (hydrogen atom) | 508.0 |

O=[N+]([O-])c1coc(-c2ccccc2)n1

| bond | radicals formed | enthalpy of homolysis (kJ/mol) |
| --- | --- | --- |
| C-N | O=[N+][O-] + [c]1coc(-c2ccccc2)n1 | 311.2 |
| C-H | O=[N+]([O-])c1coc(-c2cc[c]cc2)n1 + [H] (hydrogen atom) | 473.4 |
| C-H | O=[N+]([O-])c1coc(-c2c[c]ccc2)n1 + [H] (hydrogen atom) | 473.9 |
| C-H | O=[N+]([O-])c1coc(-c2[c]cccc2)n1 + [H] (hydrogen atom) | 481.3 |
| C-H | O=[N+]([O-])c1[c]oc(-c2ccccc2)n1 + [H] (hydrogen atom) | 517.8 |
| C-C | O=[N+]([O-])c1co[c]n1 + [c]1ccccc1 (phenyl radical) | 545.1 |

O=[N+]([O-])c1coc(O)n1

| bond | radicals formed | enthalpy of homolysis (kJ/mol) |
| --- | --- | --- |
| C-N | O=[N+][O-] + Oc1n[c]co1 | 310.9 |
| O-H | [O]c1nc([N+](=O)[O-])co1 + [H] (hydrogen atom) | 343.2 |
| C-O | O=[N+]([O-])c1co[c]n1 + [OH] (hydroxyl radical) | 517.3 |
| C-H | O=[N+]([O-])c1[c]oc(O)n1 + [H] (hydrogen atom) | 521.5 |